Calculated positions (Å), relaxed positions (Å), forces (eV/Å, ±0.009) and work on the way back, half of force times distance (eV), a distorted molecule. Atoms in the order of the SMILES, hydrogens last

**CC(=O)NCC(=O)OP(=O)(O)O**

C1: at (-0.948, -1.075, -2.695); relaxed (-0.945, -1.061, -2.736); force (0.564, 1.420, -2.547); work (0.063)
C2: at (-0.131, -0.701, -1.531); relaxed (-0.140, -0.714, -1.520); force (-0.030, -1.110, 0.823); work (0.012)
O3: at (0.288, 0.420, -1.323); relaxed (0.268, 0.424, -1.306); force (0.205, 0.950, 0.021); work (0.000)
N4: at (0.144, -1.699, -0.664); relaxed (0.130, -1.712, -0.651); force (0.610, 0.155, 0.737); work (0.000)
C5: at (0.874, -1.409, 0.567); relaxed (0.854, -1.409, 0.561); force (-1.298, 0.060, -0.354); work (0.014)
C6: at (0.163, -0.253, 1.281); relaxed (0.183, -0.252, 1.279); force (4.460, -0.757, -0.772); work (0.045)
O7: at (-0.972, -0.210, 1.494); relaxed (-1.001, -0.188, 1.482); force (-4.117, 0.217, 0.699); work (0.058)
O8: at (1.070, 0.686, 1.645); relaxed (1.070, 0.690, 1.648); force (0.061, 0.004, -0.005); work (0.000)
P9: at (0.618, 2.238, 1.797); relaxed (0.605, 2.258, 1.819); force (0.773, 1.646, 1.485); work (0.028)
O10: at (1.755, 3.074, 2.237); relaxed (1.721, 3.064, 2.246); force (-1.787, -1.303, -0.718); work (0.034)
O11: at (-0.062, 2.536, 0.424); relaxed (-0.051, 2.549, 0.430); force (0.180, -0.272, -0.469); work (-0.002)
O12: at (-0.611, 2.226, 2.812); relaxed (-0.588, 2.228, 2.833); force (-0.002, -0.877, -0.587); work (-0.007)
H13: at (-1.872, -0.486, -2.698); relaxed (-1.874, -0.495, -2.706); force (0.268, -0.116, -0.001); work (0.000)
H14: at (-1.184, -2.115, -2.818); relaxed (-1.170, -2.123, -2.806); force (0.046, -0.432, 0.191); work (0.003)
H15: at (-0.325, -0.726, -3.611); relaxed (-0.391, -0.749, -3.618); force (-1.202, -0.622, 1.353); work (0.042)
H16: at (-0.285, -2.591, -0.747); relaxed (-0.304, -2.607, -0.769); force (-0.269, -0.335, -0.236); work (0.008)
H17: at (0.828, -2.290, 1.194); relaxed (0.840, -2.282, 1.209); force (0.030, -0.113, 0.146); work (0.001)
H18: at (1.886, -1.153, 0.365); relaxed (1.883, -1.137, 0.341); force (0.731, 0.253, -0.136); work (0.003)
H19: at (0.151, 1.899, -0.290); relaxed (0.168, 1.926, -0.284); force (-0.044, 0.269, 0.137); work (0.004)
H20: at (-1.252, 1.507, 2.559); relaxed (-1.259, 1.591, 2.548); force (0.820, 0.964, 0.233); work (0.036)

Sum of the work: 0.340 eV. Energy above the relaxed shape: 0.342 eV